Calculated tautomeric equilibria (isolated molecules, 298.15 K, machine-learned potential, ±0.4 kcal/mol):

tautomer A: tautomer B; ΔH (A to B) (kcal/mol); ΔG (A to B) (kcal/mol); B at equilibrium (%)
CCC(N)C(O)=NCC#N: CCC(N)C(=O)NCC#N; -11.3; -11.5; >99
CCC(N)=C(O)NCC#N: CCC(N)C(=O)NCC#N; -23.9; -24.3; >99
CCC(=N)C(O)NCC#N: CCC(N)C(=O)NCC#N; -19.1; -19.5; >99
CC=C(N)C(O)NCC#N: CCC(N)C(=O)NCC#N; -22.7; -22.6; >99
CCCOC(O)C(=N)N: CCCOC(=O)C(N)N; -8.0; -8.4; >99
CCCOC(O)=C(N)N: CCCOC(=O)C(N)N; -22.8; -22.7; >99
NC(O)=CCC=O: NC(=O)CCC=O; -21.6; -21.9; >99
N=C(O)CCC=O: NC(=O)CCC=O; -12.9; -12.4; >99
NC(O)=CC=CO: NC(=O)CCC=O; -26.2; -26.8; >99
N=C(O)CC=CO: NC(=O)CCC=O; -20.2; -20.6; >99
C#CCC(C[Si](C)(C)C)=NO: C#CCC(C[Si](C)(C)C)N=O; 20.4; 19.5; <1
C=C(O)Oc1cccc(C(C)(C)C)c1: CC(=O)Oc1cccc(C(C)(C)C)c1; -24.2; -24.7; >99
OC=CC=CC(O)=CO: O=CCC=CC(=O)CO; -10.5; -10.5; >99
O=CC=CCC(O)=CO: O=CCC=CC(=O)CO; -7.8; -7.3; >99
O=CC=CCC(=O)CO: O=CCC=CC(=O)CO; 1.2; 1.5; 7
O=C(C=CC=CO)CO: O=CCC=CC(=O)CO; -2.0; -2.1; 97
C#CCCCC=[N+]([O-])O: C#CCCCC[N+](=O)[O-]; -11.7; -11.4; >99
O=CN1CC(F)C=C1O: O=CN1CC(F)CC1=O; -20.7; -20.4; >99